# Geometry and vibrations, computed (isolated molecules, Å, at the energy minimum)

## C=CO[C@H](/C=C/CC#N)C(F)(F)F, C8H8F3NO

21
C=CO[C@H](/C=C/CC#N)C(F)(F)F
C 0.618 0.043 0.387
F -0.052 -3.523 -0.127
F 1.524 -2.548 0.973
H 0.863 3.156 -0.438
H -2.880 -0.651 -1.637
H -2.086 0.346 1.182
C 0.672 -2.409 -0.048
C -2.690 0.170 0.306
F 1.383 -2.302 -1.166
H 1.194 0.087 1.304
N 2.776 2.365 1.925
C 1.499 2.273 -0.357
C 2.221 2.338 0.911
H -3.686 0.582 0.284
C 0.672 1.026 -0.504
H -0.790 -1.412 1.091
O -1.068 -1.131 -0.930
H 0.091 0.958 -1.414
C -0.215 -1.190 0.187
H 2.223 2.336 -1.171
C -2.270 -0.514 -0.756

Vibrational wavenumbers, cm⁻¹: 32, 58, 66, 76, 103, 153, 166, 194, 245, 262, 288, 331, 354, 361, 414, 534, 558, 578, 614, 702, 708, 734, 804, 847, 869, 904, 951, 970, 986, 1003, 1008, 1061, 1124, 1190, 1224, 1242, 1243, 1286, 1316, 1337, 1360, 1365, 1374, 1408, 1447, 1472, 1683, 1735, 2304, 3040, 3055, 3092, 3175, 3181, 3187, 3220, 3275
Zero-point energy: 94.7 kcal/mol
Entropy at 298.15 K (vibrations below 60 cm^-1 counted as 60): 481.5 J/(mol K)
Rotational constants (GHz): 0.977, 0.545, 0.408

## C=CO[C@H](/C=C\CC#N)C(F)(F)F, C8H8F3NO

21
C=CO[C@H](/C=C\CC#N)C(F)(F)F
H 0.299 1.890 0.907
O 2.068 0.316 -0.070
C 2.048 0.555 -1.412
C -2.200 -0.486 0.338
C -1.455 0.792 0.619
H -1.553 -1.358 0.386
C 0.877 -0.175 0.496
H 1.193 0.650 -3.292
F 2.210 -1.730 1.668
C -2.830 -0.443 -0.985
F 0.218 -1.362 2.401
C -0.132 0.921 0.691
H -2.070 1.672 0.759
H -2.982 -0.632 1.083
H 0.026 0.140 -1.957
H 3.027 0.873 -1.737
C 1.286 -0.789 1.829
C 1.022 0.430 -2.251
N -3.302 -0.388 -2.039
H 0.485 -0.996 -0.110
F 1.764 0.119 2.675

Vibrational wavenumbers, cm⁻¹: 10, 35, 61, 81, 115, 136, 163, 221, 234, 263, 305, 352, 381, 427, 450, 517, 559, 568, 585, 634, 695, 707, 765, 854, 900, 929, 944, 976, 988, 1005, 1006, 1079, 1118, 1181, 1220, 1229, 1239, 1275, 1313, 1321, 1347, 1359, 1406, 1437, 1448, 1482, 1682, 1721, 2298, 3051, 3073, 3129, 3176, 3183, 3194, 3224, 3276
Zero-point energy: 94.8 kcal/mol
Entropy at 298.15 K (vibrations below 60 cm^-1 counted as 60): 478.8 J/(mol K)
Rotational constants (GHz): 1.064, 0.556, 0.428

## C=CO[C@H](/C=C\CC#N)c1ccccc1, C13H13NO

28
C=CO[C@H](/C=C\CC#N)c1ccccc1
C 0.063 -0.803 -2.746
H -1.935 3.047 0.941
C -1.292 -1.466 -2.690
C 0.829 -0.523 -1.693
H -0.012 4.045 2.142
C -0.994 2.518 0.996
H -1.448 -2.075 -3.579
H 2.356 0.604 1.180
H 2.076 -2.814 1.740
C 1.254 -2.165 1.473
H -0.474 -1.290 -0.168
C 0.176 -2.035 2.247
C -2.379 -0.486 -2.613
N -3.221 0.301 -2.525
H -1.377 -2.128 -1.829
C 0.087 3.079 1.669
H -1.711 0.845 -0.136
H 0.413 -0.530 -3.732
H 1.790 -0.049 -1.851
H 0.133 -2.612 3.156
C 0.340 0.582 0.456
H 2.135 2.821 2.257
C -0.868 1.273 0.392
O 1.511 -1.560 0.284
C 1.422 1.146 1.125
C 1.293 2.391 1.732
C 0.472 -0.750 -0.256
H -0.641 -1.366 2.028

Vibrational wavenumbers, cm⁻¹: 11, 30, 46, 72, 90, 119, 155, 191, 239, 248, 265, 358, 361, 386, 408, 467, 511, 523, 586, 622, 626, 661, 709, 712, 753, 769, 843, 857, 863, 917, 935, 951, 971, 988, 990, 993, 1004, 1008, 1018, 1043, 1050, 1106, 1132, 1173, 1199, 1215, 1228, 1242, 1274, 1304, 1325, 1337, 1347, 1359, 1371, 1434, 1448, 1482, 1488, 1532, 1635, 1652, 1678, 1715, 2294, 3043, 3073, 3118, 3168, 3170, 3178, 3182, 3188, 3193, 3201, 3208, 3209, 3272
Zero-point energy: 142.3 kcal/mol
Entropy at 298.15 K (vibrations below 60 cm^-1 counted as 60): 499.7 J/(mol K)
Rotational constants (GHz): 0.718, 0.490, 0.355

## C=CO[C@H](/C=C\CC#N)c1cccs1, C11H11NOS

25
C=CO[C@H](/C=C\CC#N)c1cccs1
C 0.846 -0.930 2.403
C 2.112 0.829 -1.617
S -0.378 -1.723 -2.074
H 1.634 2.601 -2.573
C -0.490 -0.541 -0.830
C 0.626 0.445 2.996
C -2.668 -0.684 -1.612
H 3.073 0.723 -2.099
O 1.913 -0.209 -0.760
H -2.054 0.658 0.045
C -0.743 0.928 2.803
C 0.710 -0.191 0.004
H 0.833 0.431 4.064
H -2.481 -2.183 -3.211
H 0.958 -1.742 3.108
H 1.301 1.176 2.549
C 0.905 -1.195 1.099
C -2.050 -1.595 -2.420
C 1.301 1.855 -1.870
N -1.819 1.306 2.612
C -1.768 -0.077 -0.693
H 1.078 -2.211 0.767
H 0.559 0.811 0.416
H -3.719 -0.449 -1.673
H 0.322 1.967 -1.434

Vibrational wavenumbers, cm⁻¹: 26, 40, 61, 70, 89, 124, 134, 172, 215, 250, 261, 351, 368, 401, 467, 490, 526, 587, 603, 641, 667, 692, 709, 713, 760, 790, 844, 857, 875, 906, 924, 947, 966, 984, 988, 999, 1034, 1069, 1098, 1128, 1207, 1229, 1233, 1253, 1268, 1325, 1332, 1342, 1360, 1399, 1430, 1447, 1477, 1482, 1576, 1679, 1712, 2295, 3045, 3066, 3119, 3172, 3180, 3194, 3208, 3210, 3225, 3254, 3274
Zero-point energy: 121.3 kcal/mol
Entropy at 298.15 K (vibrations below 60 cm^-1 counted as 60): 497.6 J/(mol K)
Rotational constants (GHz): 0.788, 0.493, 0.399

## C=CO[C@H](/C=C\CC(=O)O)N(C)C, C9H15NO3

28
C=CO[C@H](/C=C\CC(=O)O)N(C)C
C 0.498 0.275 -0.419
H 1.995 -1.340 1.234
H 1.705 1.056 1.942
H 1.506 -1.926 -1.759
H -1.509 -0.185 1.228
C 2.441 -1.397 -1.845
O -4.424 0.235 0.514
N 0.256 -0.144 0.948
C 2.683 -0.190 -1.334
H 0.245 -0.567 -1.062
H 0.114 1.810 1.697
H -3.249 0.170 -1.693
O 1.865 0.640 -0.635
C -1.650 1.414 -1.003
H 0.193 2.411 -0.861
C -2.494 0.174 -0.912
H 0.307 0.546 2.912
H -2.175 2.329 -1.243
H 3.241 -1.880 -2.384
C 0.904 -1.414 1.265
C -3.234 0.099 0.420
H 0.600 -1.722 2.263
C -0.336 1.471 -0.781
H 0.585 -2.175 0.556
O -2.464 -0.128 1.487
C 0.627 0.880 1.928
H -1.880 -0.722 -1.014
H 3.650 0.278 -1.451

Vibrational wavenumbers, cm⁻¹: 47, 54, 77, 104, 121, 139, 149, 164, 226, 236, 258, 289, 298, 318, 410, 440, 460, 506, 575, 605, 615, 637, 698, 717, 773, 831, 876, 908, 944, 965, 972, 977, 993, 1001, 1028, 1057, 1066, 1121, 1130, 1189, 1203, 1210, 1226, 1251, 1302, 1308, 1311, 1354, 1366, 1391, 1432, 1444, 1455, 1473, 1476, 1490, 1492, 1506, 1511, 1526, 1678, 1703, 1830, 3015, 3025, 3058, 3091, 3100, 3110, 3133, 3134, 3143, 3172, 3182, 3195, 3203, 3208, 3274
Zero-point energy: 148.6 kcal/mol
Entropy at 298.15 K (vibrations below 60 cm^-1 counted as 60): 492.2 J/(mol K)
Rotational constants (GHz): 1.383, 0.472, 0.429

## C=CO[C@H](/C=C/CC(=O)O)Oc1ccccc1, C13H14O4

31
C=CO[C@H](/C=C/CC(=O)O)Oc1ccccc1
O -2.140 -1.820 -3.252
H 2.720 0.947 4.134
O -0.711 1.662 0.855
H -1.248 1.131 -3.893
C 1.328 -0.451 1.397
H 1.226 1.517 2.267
C 1.642 0.524 2.337
H -3.037 -1.431 -5.305
C 1.819 -1.748 1.530
O 0.528 -0.240 0.300
C -0.294 1.112 -1.447
C -1.922 1.025 0.923
O -2.404 -0.713 -5.183
C -1.843 -0.904 -3.971
H -3.848 0.985 1.704
C -0.813 0.156 -3.677
C -2.913 1.518 1.657
C 0.221 1.081 -0.040
H 1.107 1.710 0.065
C 2.476 0.189 3.403
C 2.641 -2.066 2.599
H -0.006 0.011 -4.400
H 3.021 -3.073 2.695
H -1.999 0.102 0.364
C 2.979 -1.097 3.541
H 0.080 -0.883 -1.943
H -0.684 2.075 -1.755
C -0.298 0.074 -2.278
H -2.799 2.436 2.212
H 1.549 -2.485 0.787
H 3.620 -1.345 4.373

Vibrational wavenumbers, cm⁻¹: 17, 29, 29, 44, 49, 64, 105, 114, 145, 184, 227, 249, 272, 316, 343, 376, 419, 452, 507, 517, 531, 556, 621, 629, 656, 675, 703, 704, 727, 766, 805, 838, 857, 873, 890, 909, 918, 944, 970, 980, 999, 1004, 1012, 1024, 1049, 1082, 1103, 1123, 1140, 1160, 1170, 1185, 1198, 1218, 1268, 1292, 1322, 1328, 1334, 1344, 1360, 1398, 1404, 1420, 1440, 1459, 1493, 1533, 1639, 1652, 1699, 1737, 1821, 3042, 3057, 3103, 3165, 3172, 3185, 3193, 3196, 3202, 3204, 3212, 3226, 3276, 3772
Zero-point energy: 155.0 kcal/mol
Entropy at 298.15 K (vibrations below 60 cm^-1 counted as 60): 553.1 J/(mol K)
Rotational constants (GHz): 0.776, 0.217, 0.188